Conformers of CC(C)[C@@H]1CC[C@H](C(C)(C)C)C[C@@H]1C(=O)Oc1cc(CN)c(F)s1 (computed, isolated molecules, atoms numbered as in the SMILES, hydrogens last, ±0.1 kcal/mol):

| conformer | shape | ΔE (kcal/mol) |
| --- | --- | --- |
| 1 | C1-C2-C4-C5 -174°; C6-C7-C8-C9 177°; C12-C13-C14-O15 0°; C13-C14-O16-C17 177°; C14-O16-C17-C18 -177°; C2 on C4 axial; C8 on C7 equatorial; C14 on C13 equatorial | 0.00 |
| 2 | C1-C2-C4-C5 171°; C6-C7-C8-C9 -64°; C12-C13-C14-O15 -179°; C13-C14-O16-C17 -180°; C14-O16-C17-C18 177°; C2 on C4 axial; C8 on C7 equatorial; C14 on C13 equatorial | 1.05 |
| 3 | C1-C2-C4-C5 -172°; C6-C7-C8-C9 -63°; C12-C13-C14-O15 -3°; C13-C14-O16-C17 177°; C14-O16-C17-C18 61°; C2 on C4 axial; C8 on C7 equatorial; C14 on C13 equatorial | 1.39 |
| 4 | C1-C2-C4-C5 -58°; C6-C7-C8-C9 56°; C12-C13-C14-O15 176°; C13-C14-O16-C17 -179°; C14-O16-C17-C18 14°; C2 on C4 axial; C8 on C7 equatorial; C14 on C13 equatorial | 2.50 |
| 5 | C1-C2-C4-C5 -51°; C6-C7-C8-C9 -71°; C12-C13-C14-O15 119°; C13-C14-O16-C17 -177°; C14-O16-C17-C18 -180° | 3.70 |